## Heats of reaction (computed, gas phase, 298.15 K, machine-learned potential, ±0.6 kcal/mol)

| reaction | heat of reaction (kcal/mol) |
| --- | --- |
| OCCN1C=CC=CC1 + hydrogen, [H][H] = OCCN1CC=CCC1 | -22.1 |
| OCCN1C=CC=CC1 + chlorine, ClCl = OCC(Cl)N1C=CC=CC1 + hydrogen chloride, Cl | -33.0 |